**Conformers, computed (isolated molecules, atoms numbered as in the SMILES, hydrogens last, ±0.004 eV)**

**FC(F)(F)C/N=C\C1CCC1**

conformer: shape, relative energy (eV)
1: F1-C2-C5-N6 -61°; C2-C5-N6-C7 -165°; N6-C7-C8-C9 -66°, 0.000
2: F1-C2-C5-N6 -57°; C2-C5-N6-C7 -94°; N6-C7-C8-C9 -138°, 0.002
3: F1-C2-C5-N6 -58°; C2-C5-N6-C7 -108°; N6-C7-C8-C9 172°, 0.017
4: F1-C2-C5-N6 -61°; C2-C5-N6-C7 -176°; N6-C7-C8-C9 -177°, 0.032

**CC(=O)N[P@H]Cc1cccs1**

1: C1-C2-N4-P5 -176°; C2-N4-P5-C6 50°; N4-P5-C6-C7 55°; P5-C6-C7-C8 -106°, 0.000
2: C1-C2-N4-P5 -174°; C2-N4-P5-C6 53°; N4-P5-C6-C7 62°; P5-C6-C7-C8 73°, 0.001
3: C1-C2-N4-P5 177°; C2-N4-P5-C6 60°; N4-P5-C6-C7 -165°; P5-C6-C7-C8 85°, 0.037
4: C1-C2-N4-P5 -7°; C2-N4-P5-C6 -123°; N4-P5-C6-C7 -46°; P5-C6-C7-C8 89°, 0.058
5: C1-C2-N4-P5 -11°; C2-N4-P5-C6 -100°; N4-P5-C6-C7 68°; P5-C6-C7-C8 -90°, 0.066

**O=C(NCOC(=O)n1cnnc1)c1ccccc1**

1: O1-C2-N3-C4 5°; C2-N3-C4-O5 82°; N3-C4-O5-C6 68°; C4-O5-C6-O7 1°; O5-C6-N8-C9 -180°, 0.000
2: O1-C2-N3-C4 -5°; C2-N3-C4-O5 -82°; N3-C4-O5-C6 -69°; C4-O5-C6-O7 0°; O5-C6-N8-C9 -2°, 0.001
3: O1-C2-N3-C4 -7°; C2-N3-C4-O5 -90°; N3-C4-O5-C6 -68°; C4-O5-C6-O7 0°; O5-C6-N8-C9 179°, 0.005

**C[S@](=O)/C=C/C=C/C=C\C(C)(C)C**

1: C1-S2-C4-C5 119°; C4-C5-C6-C7 -180°; C6-C7-C8-C9 -178°; C8-C9-C10-C11 179°, 0.000
2: C1-S2-C4-C5 -121°; C4-C5-C6-C7 -178°; C6-C7-C8-C9 -180°; C8-C9-C10-C11 -62°, 0.065
3: C1-S2-C4-C5 118°; C4-C5-C6-C7 -26°; C6-C7-C8-C9 179°; C8-C9-C10-C11 -180°, 0.128
4: C1-S2-C4-C5 118°; C4-C5-C6-C7 24°; C6-C7-C8-C9 -180°; C8-C9-C10-C11 180°, 0.132

**C[S@](=O)\C=C/C=C/C=C/C(C)(C)C**

1: C1-S2-C4-C5 -115°; C4-C5-C6-C7 177°; C6-C7-C8-C9 178°; C8-C9-C10-C11 -3°, 0.000
2: C1-S2-C4-C5 123°; C4-C5-C6-C7 180°; C6-C7-C8-C9 179°; C8-C9-C10-C11 -1°, 0.003
3: C1-S2-C4-C5 121°; C4-C5-C6-C7 -179°; C6-C7-C8-C9 -179°; C8-C9-C10-C11 2°, 0.004
4: C1-S2-C4-C5 -117°; C4-C5-C6-C7 178°; C6-C7-C8-C9 -29°; C8-C9-C10-C11 -121°, 0.132
5: C1-S2-C4-C5 -115°; C4-C5-C6-C7 177°; C6-C7-C8-C9 26°; C8-C9-C10-C11 119°, 0.135

**N#CCC[C@H](CO)CF**

1: C2-C3-C4-C5 53°; C3-C4-C5-C6 -180°; C4-C5-C6-O7 -55°; C5-C6-O7-H17 -54°; C4-C5-C8-F9 59°, 0.000
2: C2-C3-C4-C5 -51°; C3-C4-C5-C6 -61°; C4-C5-C6-O7 66°; C5-C6-O7-H17 61°; C4-C5-C8-F9 63°, 0.015
3: C2-C3-C4-C5 -173°; C3-C4-C5-C6 -52°; C4-C5-C6-O7 -46°; C5-C6-O7-H17 -58°; C4-C5-C8-F9 69°, 0.017
4: C2-C3-C4-C5 59°; C3-C4-C5-C6 -167°; C4-C5-C6-O7 -58°; C5-C6-O7-H17 -170°; C4-C5-C8-F9 -177°, 0.041
5: C2-C3-C4-C5 -51°; C3-C4-C5-C6 -61°; C4-C5-C6-O7 67°; C5-C6-O7-H17 59°; C4-C5-C8-F9 -58°, 0.049